Relaxed molecules: computed positions (bohr); atoms in the order of the SMILES, hydrogens last

C=C[C@H](O)C[C@H](C=C)OC(F)(F)F:

atom x y z
C1 4.356 5.245 1.805
C2 3.619 2.982 2.620
C3 1.148 1.800 1.916
O4 -0.286 1.193 4.119
C5 1.520 -0.677 0.520
C6 -0.956 -1.843 -0.349
C7 -0.587 -4.475 -1.318
C8 -1.001 -5.231 -3.679
O9 -1.933 -0.226 -2.326
C10 -4.374 0.385 -2.147
F11 -4.876 1.797 -0.106
F12 -5.892 -1.629 -2.013
F13 -5.003 1.710 -4.173
H14 6.159 6.041 2.335
H15 3.166 6.356 0.566
H16 4.813 1.879 3.869
H17 0.088 3.106 0.715
H18 -0.630 2.734 5.007
H19 2.474 -2.005 1.779
H20 2.723 -0.384 -1.127
H21 -2.284 -1.843 1.229
H22 0.108 -5.800 0.082
H23 -0.659 -7.167 -4.224
H24 -1.696 -3.944 -5.102

O=C(O)CC(=O)C(=O)c1ccc(Cl)cc1:

atom x y z
O1 -0.503 -4.216 -2.622
C2 1.357 -4.208 -3.933
O3 1.612 -5.638 -6.007
C4 3.663 -2.629 -3.434
C5 3.225 -1.009 -1.127
O6 4.541 -1.105 0.734
C7 1.107 0.949 -1.389
O8 0.867 1.920 -3.456
C9 -0.436 1.663 0.826
C10 -1.992 3.785 0.609
C11 -3.522 4.520 2.599
C12 -3.497 3.099 4.812
Cl13 -5.403 3.998 7.304
C14 -1.981 0.973 5.058
C15 -0.441 0.259 3.057
H16 0.067 -6.595 -6.180
H17 4.010 -1.438 -5.079
H18 5.296 -3.841 -3.131
H19 -1.980 4.842 -1.139
H20 -4.725 6.161 2.460
H21 -2.009 -0.102 6.792
H22 0.746 -1.387 3.242

C/C(=C\c1ccc(C)cc1)c1ccco1:

atom x y z
C1 -0.913 3.769 1.672
C2 -2.278 1.284 1.572
C3 -1.424 -0.808 0.394
C4 1.007 -1.144 -0.899
C5 1.097 -2.612 -3.093
C6 3.352 -3.003 -4.375
C7 5.611 -1.972 -3.495
C8 8.051 -2.365 -4.891
C9 5.536 -0.558 -1.272
C10 3.283 -0.150 0.009
C11 -4.728 1.256 2.813
C12 -6.031 3.072 4.099
C13 -8.341 1.936 4.919
C14 -8.274 -0.478 4.072
O15 -6.097 -0.933 2.792
H16 0.562 3.861 0.248
H17 -0.052 4.084 3.520
H18 -2.231 5.315 1.336
H19 -2.677 -2.426 0.338
H20 -0.631 -3.446 -3.803
H21 3.363 -4.139 -6.076
H22 7.911 -3.949 -6.193
H23 8.550 -0.691 -5.985
H24 9.597 -2.737 -3.586
H25 7.274 0.216 -0.517
H26 3.302 0.893 1.764
H27 -5.413 4.979 4.432
H28 -9.839 2.796 5.988
H29 -9.559 -2.043 4.214

NC(=O)[C@H](CO)CB(O)O:

atom x y z
N1 2.116 3.406 0.310
C2 2.671 0.947 -0.112
O3 4.632 0.292 -1.146
C4 0.680 -0.945 0.737
C5 1.804 -3.593 0.687
O6 4.000 -3.814 2.178
C7 -1.666 -0.812 -0.968
B8 -3.517 1.483 -0.588
O9 -5.390 2.081 -2.254
O10 -3.352 2.933 1.547
H11 3.414 4.708 -0.154
H12 0.553 3.902 1.269
H13 0.148 -0.487 2.678
H14 0.426 -4.915 1.459
H15 2.182 -4.130 -1.273
H16 5.261 -2.814 1.327
H17 -2.794 -2.518 -0.623
H18 -1.083 -0.947 -2.948
H19 -5.420 1.030 -3.725
H20 -4.659 4.191 1.596